Geometry, computed (gas phase, Å, at the energy minimum)

**N#C[C@@H]1[C@@H](C(N)=O)CCC[C@@H]1/C=N/c1cccnc1, C14H16N4O**

35
N#C[C@@H]1[C@@H](C(N)=O)CCC[C@@H]1/C=N/c1cccnc1
H 0.523 1.419 0.012
N 0.037 3.835 0.437
C -2.050 -0.841 -2.645
C 1.325 -1.144 2.083
H 1.474 -0.934 3.145
N -2.786 1.438 1.229
H -3.108 -1.202 -4.482
C 2.324 -0.341 1.260
H -2.708 -0.069 -2.272
C 0.687 1.575 1.077
H 1.478 -2.216 1.945
C -0.123 -0.786 1.713
C -0.957 -1.241 -1.881
H -0.209 0.980 2.915
H -0.357 3.425 -0.390
C -0.450 -1.340 0.359
H 2.274 1.424 2.501
H -0.789 -1.289 2.420
C -1.711 1.112 1.503
C -0.339 0.729 1.858
N -0.302 -2.819 -3.575
H 3.340 -0.608 1.552
H -0.453 -2.434 0.287
H 0.779 -2.508 -1.847
H -1.514 -2.953 -5.228
C -0.108 -2.220 -2.399
C 2.107 1.154 1.456
N -0.708 -0.608 -0.648
H 2.220 -0.594 0.202
H 2.818 1.726 0.860
C 0.474 3.035 1.444
O 0.702 3.449 2.565
H -0.256 4.763 0.687
C -1.371 -2.449 -4.281
C -2.265 -1.468 -3.861

Rotational constants (GHz): 0.659, 0.226, 0.201

**N#C[C@@H]1[C@H](/C=N/c2cccnc2)CCC[C@@H]1C(N)=O, C14H16N4O**

35
N#C[C@@H]1[C@H](/C=N/c2cccnc2)CCC[C@@H]1C(N)=O
H 2.945 0.075 1.824
C -4.498 -2.453 -0.980
C 0.284 -0.074 1.624
H 1.410 2.409 4.310
H 2.164 -0.972 -1.754
H -0.289 1.640 0.608
C -0.420 -0.350 -1.267
H 1.833 -1.408 -0.085
H -0.303 -0.896 -2.209
H 4.120 -0.489 -0.267
C 1.843 1.762 1.041
N -4.068 -1.386 -3.087
C -4.786 -2.208 -2.320
C -3.013 -0.793 -2.528
O 1.590 3.789 2.276
H 1.982 2.520 0.268
C 3.068 0.847 1.060
H -5.122 -3.120 -0.404
H 1.001 1.188 -1.433
C 3.269 0.190 -0.303
H -5.632 -2.685 -2.795
H 3.947 1.430 1.336
C -2.629 -0.989 -1.201
H -2.456 -0.104 -3.152
H 1.474 0.892 3.501
C -3.408 -1.822 -0.403
C 0.796 0.356 -0.749
N 0.152 -0.886 2.438
C 1.665 2.575 2.317
N -1.521 -0.329 -0.633
H 3.507 0.962 -1.040
H -3.143 -1.967 0.635
N 1.642 1.883 3.486
C 0.575 0.975 0.639
C 2.021 -0.563 -0.753

Rotational constants (GHz): 0.834, 0.177, 0.166

**N#C[C@@H]1[C@@H](CCO)CCCN[C@H]2[C@H]1[C@@H]1CNCN[C@@H]1N2C(F)F, C15H25F2N5O**

48
N#C[C@@H]1[C@@H](CCO)CCCN[C@H]2[C@H]1[C@@H]1CNCN[C@@H]1N2C(F)F
H -1.891 -1.733 -1.811
H 1.952 3.982 -0.368
O 3.598 3.206 -1.206
F -3.610 -0.051 -1.284
N -2.247 -0.855 0.404
H -1.030 -0.071 -1.148
C 0.031 -0.616 0.651
C 2.182 3.335 -1.213
C -1.150 0.036 -0.063
H -1.245 -4.499 -1.244
H -0.322 -2.456 1.708
H 3.857 2.724 -1.994
H 2.270 2.691 1.704
H 1.847 3.847 -2.118
H 2.938 1.224 0.181
C 1.435 -0.248 0.160
H -2.213 1.740 -0.218
H 0.972 -3.702 -1.991
N -1.988 -2.568 -1.248
H -1.973 2.640 1.749
H 1.578 -0.636 -0.853
C 1.462 2.002 -1.084
H 0.357 -4.127 0.330
C 0.156 2.731 1.638
H 1.625 -2.936 0.115
F -4.091 0.421 0.769
N 3.131 -1.459 1.762
N 0.320 -3.091 -1.515
C -1.153 1.955 1.535
C -3.552 -0.561 -0.003
C 1.845 1.253 0.190
N -1.347 1.427 0.190
H 1.558 1.239 2.327
H 0.121 3.522 0.885
H 0.386 2.169 -1.126
C 0.574 -3.129 -0.081
C 1.478 1.964 1.511
H 0.175 3.233 2.609
H -1.215 1.171 2.295
H -1.213 -3.673 -2.814
C -1.787 -2.210 0.166
H -0.027 -0.292 1.690
C -1.047 -3.541 -1.747
H -2.357 -2.919 0.770
H -4.192 -1.438 0.037
H 1.730 1.383 -1.948
C -0.320 -2.139 0.664
C 2.391 -0.944 1.037

Rotational constants (GHz): 0.339, 0.215, 0.165